# Conformers, computed (isolated molecules, atoms numbered as in the SMILES, hydrogens last, machine-learned potential, ±0.004 eV)

## COC(CB(O)O)(OC)c1ccccc1

conformer: shape, relative energy (eV)
1: C1-O2-C3-C4 179°; O2-C3-C4-B5 173°; C3-C4-B5-O6 -25°; C4-B5-O6-H21 3°; C4-B5-O7-H22 178°; hydrogen bond O6-H···O8 1.98 Å, 0.000
2: C1-O2-C3-C4 -178°; O2-C3-C4-B5 173°; C3-C4-B5-O6 -130°; C4-B5-O6-H21 -178°; C4-B5-O7-H22 -6°, 0.048
3: C1-O2-C3-C4 61°; O2-C3-C4-B5 52°; C3-C4-B5-O6 -24°; C4-B5-O6-H21 3°; C4-B5-O7-H22 -4°; hydrogen bond O6-H···O2 1.98 Å, 0.102
4: C1-O2-C3-C4 55°; O2-C3-C4-B5 52°; C3-C4-B5-O6 38°; C4-B5-O6-H21 -3°; C4-B5-O7-H22 1°, 0.167
5: C1-O2-C3-C4 180°; O2-C3-C4-B5 174°; C3-C4-B5-O6 83°; C4-B5-O6-H21 -178°; C4-B5-O7-H22 180°, 0.279

## COC(CB(O)O)(OC)c1cccs1

1: C1-O2-C3-C4 54°; O2-C3-C4-B5 -176°; C3-C4-B5-O6 -144°; C4-B5-O6-H20 -176°; C4-B5-O7-H21 -4°; hydrogen bond O7-H···O8 1.93 Å, 0.000
2: C1-O2-C3-C4 63°; O2-C3-C4-B5 168°; C3-C4-B5-O6 157°; C4-B5-O6-H20 178°; C4-B5-O7-H21 4°; hydrogen bond O7-H···O8 1.94 Å, 0.126
3: C1-O2-C3-C4 180°; O2-C3-C4-B5 177°; C3-C4-B5-O6 91°; C4-B5-O6-H20 -178°; C4-B5-O7-H21 179°, 0.289
4: C1-O2-C3-C4 177°; O2-C3-C4-B5 177°; C3-C4-B5-O6 78°; C4-B5-O6-H20 -179°; C4-B5-O7-H21 178°, 0.304

## COC(CBr)(OC)OC(C)=O

1: C1-O2-C3-C4 57°; O2-C3-C4-Br5 166°; O2-C3-O6-C7 -59°; O2-C3-O8-C9 -68°; C3-O8-C9-C10 -180°, 0.000
2: C1-O2-C3-C4 172°; O2-C3-C4-Br5 -73°; O2-C3-O6-C7 176°; O2-C3-O8-C9 -60°; C3-O8-C9-C10 171°, 0.023
3: C1-O2-C3-C4 -132°; O2-C3-C4-Br5 69°; O2-C3-O6-C7 -53°; O2-C3-O8-C9 -172°; C3-O8-C9-C10 177°, 0.065
4: C1-O2-C3-C4 58°; O2-C3-C4-Br5 -88°; O2-C3-O6-C7 -53°; O2-C3-O8-C9 -62°; C3-O8-C9-C10 170°, 0.080
5: C1-O2-C3-C4 176°; O2-C3-C4-Br5 -56°; O2-C3-O6-C7 137°; O2-C3-O8-C9 -180°; C3-O8-C9-C10 -174°, 0.089